## Electron affinities of radicals, calculated (gas phase, 298.15 K, ±0.02 eV)

| radical | anion | electron affinity (eV) |
| --- | --- | --- |
| N#Cc1ccc2ccc([NH])cc2n1 | N#Cc1ccc2ccc([NH-])cc2n1 | 2.596 |
| N#Cc1ccc2ccc(C[O])nc2c1 | N#Cc1ccc2ccc(C[O-])nc2c1 | 2.612 |